## Bond strengths (calculated, gas phase, 298.15 K, ±2 kJ/mol)

### c1cc(CNc2ccc[nH]2)cc(CNC2CCCCCC2)c1

| bond | radicals formed | bond dissociation enthalpy (kJ/mol) |
| --- | --- | --- |
| C-N | [CH2]c1cccc(CNC2CCCCCC2)c1 + [NH]c1ccc[nH]1 | 209 |
| C-N | [CH2]c1cccc(CNc2ccc[nH]2)c1 + [NH]C1CCCCCC1 | 297 |
| N-H | C1=C[N]C(NCc2cccc(CNC3CCCCCC3)c2)=C1 + hydrogen atom, [H] | 322 |
| N-H | c1cc(C[N]c2ccc[nH]2)cc(CNC2CCCCCC2)c1 + hydrogen atom, [H] | 322 |
| C-H | [CH](NC1CCCCCC1)c1cccc(CNc2ccc[nH]2)c1 + hydrogen atom, [H] | 339 |
| C-N | [NH]Cc1cccc(CNc2ccc[nH]2)c1 + [CH]1CCCCCC1 | 344 |
| C-H | [CH](Nc1ccc[nH]1)c1cccc(CNC2CCCCCC2)c1 + hydrogen atom, [H] | 346 |
| C-H | c1cc(CN[C]2CCCCCC2)cc(CNc2ccc[nH]2)c1 + hydrogen atom, [H] | 382 |
| N-H | c1cc(C[N]C2CCCCCC2)cc(CNc2ccc[nH]2)c1 + hydrogen atom, [H] | 398 |
| C-H | [CH]1CCCCC(NCc2cccc(CNc3ccc[nH]3)c2)C1 + hydrogen atom, [H] | 400 |
| C-C | [c]1cccc(CNc2ccc[nH]2)c1 + [CH2]NC1CCCCCC1 | 401 |
| C-H | [CH]1CCCC(NCc2cccc(CNc3ccc[nH]3)c2)CC1 + hydrogen atom, [H] | 404 |
| C-C | [c]1cccc(CNC2CCCCCC2)c1 + [CH2]Nc1ccc[nH]1 | 404 |
| C-H | [CH]1CCCCCC1NCc1cccc(CNc2ccc[nH]2)c1 + hydrogen atom, [H] | 406 |
| C-N | [NH]Cc1cccc(CNC2CCCCCC2)c1 + [c]1ccc[nH]1 | 450 |
| C-H | [c]1cc(CNc2ccc[nH]2)cc(CNC2CCCCCC2)c1 + hydrogen atom, [H] | 470 |
| C-H | [c]1ccc(CNC2CCCCCC2)cc1CNc1ccc[nH]1 + hydrogen atom, [H] | 471 |
| C-H | [c]1ccc(CNc2ccc[nH]2)cc1CNC1CCCCCC1 + hydrogen atom, [H] | 472 |
| C-H | [c]1c(CNc2ccc[nH]2)cccc1CNC1CCCCCC1 + hydrogen atom, [H] | 472 |
| C-H | [c]1ccc(NCc2cccc(CNC3CCCCCC3)c2)[nH]1 + hydrogen atom, [H] | 493 |
| C-H | [c]1cc[nH]c1NCc1cccc(CNC2CCCCCC2)c1 + hydrogen atom, [H] | 494 |
| C-H | [c]1c[nH]c(NCc2cccc(CNC3CCCCCC3)c2)c1 + hydrogen atom, [H] | 497 |

### C#CC=C(C)CC

| bond | radicals formed | bond dissociation enthalpy (kJ/mol) |
| --- | --- | --- |
| C-C | C#CC=C([CH2])C + methyl radical, [CH3] | 301 |
| C-H | C#CC=C(C)[CH]C + hydrogen atom, [H] | 345 |
| C-H | C#CC=C([CH2])CC + hydrogen atom, [H] | 353 |
| C-C | C#CC=[C]C + ethyl radical, [CH2]C | 419 |
| C-H | C#CC=C(C)C[CH2] + hydrogen atom, [H] | 425 |
| C-C | C#CC=[C]CC + methyl radical, [CH3] | 425 |
| C-H | C#C[C]=C(C)CC + hydrogen atom, [H] | 428 |
| C-H | [C]#CC=C(C)CC + hydrogen atom, [H] | 536 |
| C-C | [C]#C + [CH]=C(C)CC | 586 |

### COC(=O)c1cc(S(C)(=O)=O)on1

| bond | radicals formed | bond dissociation enthalpy (kJ/mol) |
| --- | --- | --- |
| C-S | COC(=O)c1cc([S](=O)=O)on1 + methyl radical, [CH3] | 312 |
| C-S | COC(=O)c1c[c]on1 + C[S](=O)=O | 343 |
| C-O | methyl radical, [CH3] + CS(=O)(=O)c1cc(C([O])=O)no1 | 381 |
| C-H | [CH2]OC(=O)c1cc(S(C)(=O)=O)on1 + hydrogen atom, [H] | 418 |
| C-O | methoxy radical, C[O] + CS(=O)(=O)c1cc([C]=O)no1 | 425 |
| C-H | [CH2]S(=O)(=O)c1cc(C(=O)OC)no1 + hydrogen atom, [H] | 438 |
| C-C | CO[C]=O + CS(=O)(=O)c1c[c]no1 | 452 |
| C-H | COC(=O)c1[c]c(S(C)(=O)=O)on1 + hydrogen atom, [H] | 521 |

### CC(CN)C1CC1

| bond | radicals formed | bond dissociation enthalpy (kJ/mol) |
| --- | --- | --- |
| C-C | C[CH]C1CC1 + [CH2]N | 333 |
| C-N | [CH2]C(C)C1CC1 + amino radical, [NH2] | 359 |
| C-C | methyl radical, [CH3] + NC[CH]C1CC1 | 365 |
| C-H | CC([CH]N)C1CC1 + hydrogen atom, [H] | 388 |
| C-H | C[C](CN)C1CC1 + hydrogen atom, [H] | 403 |
| C-C | C[CH]CN + [CH]1CC1 | 410 |
| N-H | CC(C[NH])C1CC1 + hydrogen atom, [H] | 416 |
| C-H | [CH2]C(CN)C1CC1 + hydrogen atom, [H] | 425 |
| C-H | CC(CN)[C]1CC1 + hydrogen atom, [H] | 445 |
| C-H | CC(CN)C1[CH]C1 + hydrogen atom, [H] | 455 |

### CCc1cnccc1[N+](=O)[O-]

| bond | radicals formed | bond dissociation enthalpy (kJ/mol) |
| --- | --- | --- |
| C-N | CCc1[c]ccnc1 + O=[N+][O-] | 288 |
| C-C | methyl radical, [CH3] + [CH2]c1cnccc1[N+](=O)[O-] | 327 |
| C-H | C[CH]c1cnccc1[N+](=O)[O-] + hydrogen atom, [H] | 370 |
| C-H | [CH2]Cc1cnccc1[N+](=O)[O-] + hydrogen atom, [H] | 428 |
| C-C | ethyl radical, [CH2]C + O=[N+]([O-])c1[c]cncc1 | 437 |
| C-H | CCc1[c]nccc1[N+](=O)[O-] + hydrogen atom, [H] | 450 |
| C-H | CCc1cn[c]cc1[N+](=O)[O-] + hydrogen atom, [H] | 455 |
| C-H | CCc1cnc[c]c1[N+](=O)[O-] + hydrogen atom, [H] | 484 |

### CSCC=CC(=O)CBr

| bond | radicals formed | bond dissociation enthalpy (kJ/mol) |
| --- | --- | --- |
| C-S | C[S] + [CH2]C=CC(=O)CBr | 235 |
| C-Br | [CH2]C(=O)C=CCSC + bromine atom, [Br] | 264 |
| C-S | methyl radical, [CH3] + O=C(C=CC[S])CBr | 316 |
| C-H | CS[CH]C=CC(=O)CBr + hydrogen atom, [H] | 327 |
| C-C | CSCC=C[C]=O + [CH2]Br | 339 |
| C-H | CSCC=CC(=O)[CH]Br + hydrogen atom, [H] | 388 |
| C-H | [CH2]SCC=CC(=O)CBr + hydrogen atom, [H] | 396 |
| C-C | [CH2]SC + [CH]=CC(=O)CBr | 399 |
| C-C | [CH]=CCSC + O=[C]CBr | 404 |
| C-H | CSC[C]=CC(=O)CBr + hydrogen atom, [H] | 455 |
| C-H | CSCC=[C]C(=O)CBr + hydrogen atom, [H] | 457 |

### O=C(O)c1ccnc(Br)c1

| bond | radicals formed | bond dissociation enthalpy (kJ/mol) |
| --- | --- | --- |
| C-Br | O=C(O)c1c[c]ncc1 + bromine atom, [Br] | 324 |
| C-C | O=[C]O + Brc1c[c]ccn1 | 437 |
| C-H | O=C(O)c1c[c]nc(Br)c1 + hydrogen atom, [H] | 456 |
| C-O | O=[C]c1ccnc(Br)c1 + hydroxyl radical, [OH] | 463 |
| O-H | [O]C(=O)c1ccnc(Br)c1 + hydrogen atom, [H] | 464 |
| C-H | O=C(O)c1[c]c(Br)ncc1 + hydrogen atom, [H] | 483 |
| C-H | O=C(O)c1[c]cnc(Br)c1 + hydrogen atom, [H] | 483 |

### ON1CCOC(Cl)C1

| bond | radicals formed | bond dissociation enthalpy (kJ/mol) |
| --- | --- | --- |
| N-O | hydroxyl radical, [OH] + ClC1C[N]CCO1 | 264 |
| O-H | [O]N1CCOC(Cl)C1 + hydrogen atom, [H] | 318 |
| C-Cl | ON1C[CH]OCC1 + chlorine atom, [Cl] | 351 |
| C-H | ON1[CH]C(Cl)OCC1 + hydrogen atom, [H] | 390 |
| C-H | ON1[CH]COC(Cl)C1 + hydrogen atom, [H] | 403 |
| C-H | ON1CCO[C](Cl)C1 + hydrogen atom, [H] | 405 |
| C-H | ON1C[CH]OC(Cl)C1 + hydrogen atom, [H] | 414 |